# Geometry and vibrations (calculated, gas phase, Å, at the energy minimum)

## O=[N+]([O-])/C=C\C=C\c1ccc(F)cc1, C10H8FNO2

22
O=[N+]([O-])/C=C\C=C\c1ccc(F)cc1 C10H8FNO2
O 0.1450 2.5305 2.8627
N 1.2295 3.0953 2.7770
O 1.6138 3.9790 3.5352
C 2.1528 2.7296 1.7269
C 1.9351 1.7918 0.7908
C 0.7971 0.9342 0.5719
C 0.7980 0.0626 -0.4571
C -0.2765 -0.8586 -0.8107
C -0.0870 -1.7363 -1.8827
C -1.0747 -2.6345 -2.2658
C -2.2620 -2.6414 -1.5596
F -3.2261 -3.5004 -1.9182
C -2.4931 -1.7880 -0.4919
C -1.4970 -0.8993 -0.1230
H 3.0554 3.3123 1.7853
H 2.7553 1.6720 0.0913
H -0.0388 1.0138 1.2464
H 1.6738 0.0258 -1.0979
H 0.8494 -1.7157 -2.4242
H -0.9362 -3.3158 -3.0916
H -3.4379 -1.8269 0.0289
H -1.6756 -0.2301 0.7062

Harmonic vibrations (cm^-1): 25, 35, 59, 78, 134, 184, 200, 267, 325, 344, 409, 416, 443, 462, 527, 548, 629, 645, 693, 732, 778, 819, 820, 827, 845, 877, 894, 942, 959, 971, 978, 1019, 1032, 1115, 1131, 1179, 1224, 1256, 1275, 1292, 1325, 1328, 1348, 1376, 1412, 1449, 1550, 1574, 1630, 1650, 1656, 1679, 3140, 3156, 3184, 3199, 3219, 3220, 3248, 3259
Zero-point energy: 424.6 kJ/mol
Entropy at 298.15 K (vibrations below 60 cm^-1 counted as 60): 464.5 J/(mol K)
Rotational constants (GHz): 2.382, 0.226, 0.206

## O=[N+]([O-])/C=C/C=C/c1ccc([N+](=O)[O-])cc1, C10H8N2O4

24
O=[N+]([O-])/C=C/C=C/c1ccc([N+](=O)[O-])cc1 C10H8N2O4
O -2.8285 -2.9268 -4.1063
N -3.5234 -2.8302 -3.1047
O -4.6534 -3.2892 -2.9831
C -3.0028 -2.1244 -1.9506
C -1.7785 -1.5902 -1.9766
C -1.2109 -0.8808 -0.8561
C 0.0297 -0.3607 -0.9068
C 0.7103 0.3728 0.1574
C 0.1389 0.5898 1.4188
C 0.8202 1.2949 2.3952
C 2.0866 1.7837 2.1032
N 2.8112 2.5350 3.1348
O 3.9235 2.9541 2.8518
O 2.2555 2.6956 4.2112
C 2.6877 1.5870 0.8719
C 1.9898 0.8793 -0.0956
H -3.7008 -2.1008 -1.1307
H -1.1924 -1.6998 -2.8802
H -1.8224 -0.7781 0.0317
H 0.5956 -0.4867 -1.8238
H -0.8446 0.2052 1.6457
H 0.3935 1.4706 3.3697
H 3.6737 1.9827 0.6878
H 2.4415 0.7171 -1.0648

Harmonic vibrations (cm^-1): 16, 40, 49, 54, 71, 122, 145, 206, 213, 252, 268, 355, 360, 408, 416, 498, 506, 537, 569, 640, 687, 690, 713, 754, 764, 838, 839, 844, 865, 879, 898, 962, 986, 991, 995, 1020, 1032, 1123, 1134, 1174, 1201, 1223, 1240, 1307, 1317, 1328, 1347, 1361, 1383, 1387, 1444, 1535, 1581, 1585, 1643, 1648, 1664, 1689, 3152, 3173, 3190, 3192, 3204, 3236, 3237, 3250
Zero-point energy: 451.2 kJ/mol
Entropy at 298.15 K (vibrations below 60 cm^-1 counted as 60): 505.3 J/(mol K)
Rotational constants (GHz): 2.674, 0.137, 0.131

## O=[N+]([O-])/C=C/C=C\c1ccc([N+](=O)[O-])cc1, C10H8N2O4

24
O=[N+]([O-])/C=C/C=C\c1ccc([N+](=O)[O-])cc1 C10H8N2O4
O 2.4290 0.9932 3.1607
N 2.6363 2.1452 2.8070
O 3.3714 2.9392 3.3824
C 1.9780 2.6465 1.6157
C 1.1298 1.8749 0.9315
C 0.4336 2.3627 -0.2397
C -0.3724 1.6324 -1.0344
C -0.6453 0.1921 -0.9428
C -1.9460 -0.2613 -1.1939
C -2.2607 -1.6085 -1.1164
C -1.2495 -2.5045 -0.8052
N -1.5707 -3.9354 -0.7274
O -0.6569 -4.7066 -0.4779
O -2.7323 -4.2638 -0.9167
C 0.0560 -2.0989 -0.5807
C 0.3526 -0.7453 -0.6537
H 2.2536 3.6628 1.3884
H 0.9492 0.8732 1.2959
H 0.5416 3.4171 -0.4609
H -0.9057 2.1572 -1.8181
H -2.7191 0.4538 -1.4394
H -3.2609 -1.9708 -1.2928
H 0.8146 -2.8346 -0.3653
H 1.3737 -0.4205 -0.5162

Harmonic vibrations (cm^-1): 27, 36, 44, 64, 90, 125, 167, 186, 228, 273, 297, 342, 382, 419, 437, 509, 530, 538, 594, 637, 683, 714, 721, 751, 769, 795, 820, 855, 867, 871, 893, 982, 989, 992, 1001, 1023, 1034, 1109, 1124, 1134, 1200, 1215, 1236, 1269, 1310, 1332, 1343, 1382, 1386, 1430, 1452, 1533, 1582, 1584, 1637, 1648, 1656, 1690, 3159, 3178, 3191, 3201, 3209, 3236, 3236, 3249
Zero-point energy: 452.2 kJ/mol
Entropy at 298.15 K (vibrations below 60 cm^-1 counted as 60): 500.1 J/(mol K)
Rotational constants (GHz): 1.085, 0.209, 0.182

## O=[N+]([O-])/C=C\C=C/c1ccc([N+](=O)[O-])cc1, C10H8N2O4

24
O=[N+]([O-])/C=C\C=C/c1ccc([N+](=O)[O-])cc1 C10H8N2O4
O -1.4002 2.0833 -5.1814
N -1.6465 1.5037 -4.1301
O -2.6832 0.8964 -3.8929
C -0.6032 1.5653 -3.1265
C -0.6995 1.0917 -1.8765
C -1.8329 0.4931 -1.1993
C -1.7505 -0.1160 0.0007
C -0.5350 -0.4077 0.7705
C -0.5694 -0.2763 2.1644
C 0.5528 -0.5346 2.9345
C 1.7108 -0.9502 2.2946
N 2.9032 -1.2354 3.1027
O 2.8139 -1.0877 4.3121
O 3.9095 -1.6019 2.5146
C 1.7757 -1.1255 0.9221
C 0.6447 -0.8551 0.1647
H 0.2748 2.0544 -3.5120
H 0.1997 1.2268 -1.2876
H -2.8004 0.5890 -1.6639
H -2.6799 -0.4196 0.4677
H -1.4846 0.0416 2.6447
H 0.5442 -0.4277 4.0075
H 2.6891 -1.4794 0.4711
H 0.6667 -1.0282 -0.9016

Harmonic vibrations (cm^-1): 26, 34, 37, 52, 86, 120, 158, 192, 260, 284, 334, 343, 383, 419, 446, 515, 534, 559, 619, 638, 673, 713, 720, 761, 799, 813, 817, 836, 857, 871, 891, 937, 988, 992, 1004, 1017, 1034, 1084, 1123, 1134, 1200, 1205, 1237, 1279, 1330, 1343, 1364, 1385, 1391, 1429, 1452, 1531, 1579, 1584, 1630, 1647, 1654, 1686, 3164, 3170, 3192, 3200, 3235, 3236, 3237, 3256
Zero-point energy: 452.9 kJ/mol
Entropy at 298.15 K (vibrations below 60 cm^-1 counted as 60): 498.1 J/(mol K)
Rotational constants (GHz): 1.654, 0.181, 0.167

## O=[N+]([O-])/C=C\C=C\c1ccc([N+](=O)[O-])cc1, C10H8N2O4

24
O=[N+]([O-])/C=C\C=C\c1ccc([N+](=O)[O-])cc1 C10H8N2O4
O 5.5501 1.9434 1.1692
N 4.4144 1.5548 0.9233
O 3.7445 0.8469 1.6662
C 3.8684 1.9906 -0.3443
C 2.6487 1.6853 -0.8128
C 1.5998 0.8824 -0.2300
C 0.4401 0.7042 -0.8929
C -0.6996 -0.0846 -0.4325
C -1.8598 -0.1047 -1.2145
C -2.9732 -0.8374 -0.8299
C -2.9099 -1.5553 0.3521
N -4.0798 -2.3365 0.7707
O -4.0063 -2.9397 1.8307
O -5.0543 -2.3340 0.0332
C -1.7772 -1.5624 1.1553
C -0.6755 -0.8259 0.7572
H 4.5729 2.6041 -0.8783
H 2.4295 2.1136 -1.7846
H 1.7753 0.4400 0.7362
H 0.3176 1.1828 -1.8594
H -1.8887 0.4632 -2.1344
H -3.8735 -0.8594 -1.4228
H -1.7732 -2.1385 2.0667
H 0.2098 -0.8330 1.3758

Harmonic vibrations (cm^-1): 19, 34, 51, 54, 64, 130, 159, 164, 244, 262, 306, 344, 406, 410, 418, 495, 511, 537, 609, 640, 682, 688, 708, 765, 792, 824, 845, 848, 860, 882, 902, 941, 971, 986, 997, 1020, 1032, 1121, 1131, 1134, 1202, 1228, 1256, 1295, 1325, 1345, 1351, 1376, 1385, 1411, 1445, 1534, 1576, 1584, 1639, 1646, 1658, 1681, 3145, 3159, 3188, 3204, 3236, 3237, 3248, 3259
Zero-point energy: 452.2 kJ/mol
Entropy at 298.15 K (vibrations below 60 cm^-1 counted as 60): 503.8 J/(mol K)
Rotational constants (GHz): 1.844, 0.165, 0.151

## O=[N+]([O-])/C=C/C=C/c1ccncc1, C9H8N2O2

21
O=[N+]([O-])/C=C/C=C/c1ccncc1 C9H8N2O2
O 1.2232 2.9540 4.7322
N 0.5325 2.8922 3.7214
O -0.3170 3.7108 3.3993
C 0.7684 1.7464 2.8655
C 0.0602 1.5800 1.7449
C 0.2547 0.4631 0.8529
C -0.4672 0.3278 -0.2746
C -0.3501 -0.7542 -1.2498
C 0.5046 -1.8493 -1.0945
C 0.5420 -2.8219 -2.0810
N -0.1968 -2.7879 -3.1962
C -1.0114 -1.7420 -3.3408
C -1.1229 -0.7163 -2.4099
H 1.5434 1.1007 3.2430
H -0.6896 2.3220 1.5014
H 1.0115 -0.2647 1.1183
H -1.2078 1.0874 -0.5013
H 1.1326 -1.9556 -0.2220
H 1.1982 -3.6758 -1.9750
H -1.6053 -1.7218 -4.2451
H -1.8032 0.1052 -2.5887

Harmonic vibrations (cm^-1): 22, 54, 62, 78, 170, 178, 237, 257, 329, 355, 381, 488, 532, 535, 640, 676, 708, 748, 754, 813, 850, 866, 873, 897, 964, 981, 991, 1004, 1008, 1021, 1090, 1109, 1171, 1220, 1234, 1247, 1266, 1307, 1330, 1340, 1372, 1387, 1445, 1530, 1580, 1600, 1640, 1664, 1690, 3153, 3172, 3175, 3178, 3191, 3194, 3204, 3250
Zero-point energy: 414.0 kJ/mol
Entropy at 298.15 K (vibrations below 60 cm^-1 counted as 60): 449.6 J/(mol K)
Rotational constants (GHz): 3.716, 0.237, 0.223